Heats of reaction (computed, isolated molecules, 298.15 K, from a machine-learned potential, ±0.8 kcal/mol)

{"reaction": "NC(O)C(=O)OCCc1ccccc1 + chlorine, ClCl -> NC(O)C(=O)OC(Cl)Cc1ccccc1 + hydrogen chloride, Cl", "type": "chlorination of a saturated carbon", "delta_h_kcal_per_mol": -30.0, "delta_g_kcal_per_mol": -29.6}
{"reaction": "NC(O)C(=O)OCCc1ccccc1 + water, O -> NC(O)C(=O)O + (2-hydroxyethyl)benzene, OCCc1ccccc1", "type": "hydrolysis of the C(=O)-O bond", "delta_h_kcal_per_mol": 3.5, "delta_g_kcal_per_mol": 1.8}
{"reaction": "NC(O)C(=O)OCCc1ccccc1 -> NC(=O)C(=O)OCCc1ccccc1 + hydrogen, [H][H]", "type": "loss of hydrogen from the alcohol", "delta_h_kcal_per_mol": 4.8, "delta_g_kcal_per_mol": -4.0}
{"reaction": "NC(O)C(=O)OCCc1ccccc1 + nitric acid, O[N+](=O)[O-] -> NC(O)C(=O)OCCc1ccc([N+](=O)[O-])cc1 + water, O", "type": "nitration of the aromatic ring with nitric acid", "delta_h_kcal_per_mol": -30.9, "delta_g_kcal_per_mol": -29.4}
{"reaction": "NC(O)C(=O)OCCc1ccccc1 + methane, C -> CC(N)O + O=COCCc1ccccc1", "type": "exchange of groups with methane", "delta_h_kcal_per_mol": 7.2, "delta_g_kcal_per_mol": 4.3}
{"reaction": "NC(O)C(=O)OCCc1ccccc1 + methane, C -> CCOC(=O)C(N)O + toluene, Cc1ccccc1", "type": "exchange of groups with methane", "delta_h_kcal_per_mol": 3.1, "delta_g_kcal_per_mol": -0.7}
{"reaction": "NC(O)C(=O)OCCc1ccccc1 + chlorine, ClCl -> NC(O)C(=O)OCCc1ccc(Cl)cc1 + hydrogen chloride, Cl", "type": "chlorination of the aromatic ring", "delta_h_kcal_per_mol": -29.5, "delta_g_kcal_per_mol": -28.9}
{"reaction": "NC(O)C(=O)OCCc1ccccc1 + chlorine, ClCl -> NC(O)C(=O)OCC(Cl)c1ccccc1 + hydrogen chloride, Cl", "type": "chlorination of a saturated carbon", "delta_h_kcal_per_mol": -27.9, "delta_g_kcal_per_mol": -27.4}
{"reaction": "NC(O)C(=O)OCCl + chlorine, ClCl -> NC(O)(Cl)C(=O)OCCl + hydrogen chloride, Cl", "type": "chlorination of a saturated carbon", "delta_h_kcal_per_mol": -31.7, "delta_g_kcal_per_mol": -31.1}
{"reaction": "NC(O)C(=O)OCCl + chlorine, ClCl -> NC(O)C(=O)OC(Cl)Cl + hydrogen chloride, Cl", "type": "chlorination of a saturated carbon", "delta_h_kcal_per_mol": -24.5, "delta_g_kcal_per_mol": -24.0}
{"reaction": "NC(O)C(=O)OCCl + methane, C -> CC(=O)OCCl + NCO", "type": "exchange of groups with methane", "delta_h_kcal_per_mol": 4.6, "delta_g_kcal_per_mol": 1.5}
{"reaction": "NC(O)C(=O)OCCl + water, O -> NC(O)C(=O)OCO + hydrogen chloride, Cl", "type": "exchange of chlorine for hydroxyl", "delta_h_kcal_per_mol": -2.9, "delta_g_kcal_per_mol": -1.9}
{"reaction": "NC(O)C(=O)OCCl -> NC(=O)C(=O)OCCl + hydrogen, [H][H]", "type": "loss of hydrogen from the alcohol", "delta_h_kcal_per_mol": 4.9, "delta_g_kcal_per_mol": -3.8}
{"reaction": "NC(O)C(=O)OCCl + methane, C -> CC(N)O + O=COCCl", "type": "exchange of groups with methane", "delta_h_kcal_per_mol": 7.9, "delta_g_kcal_per_mol": 5.6}
{"reaction": "NC(O)C(=O)OCCl + water, O -> NC(O)C(=O)O + OCCl", "type": "hydrolysis of the C(=O)-O bond", "delta_h_kcal_per_mol": -0.9, "delta_g_kcal_per_mol": -1.7}
{"reaction": "NC(O)C(=O)OCS + methane, C -> CC(=O)OCS + NCO", "type": "exchange of groups with methane", "delta_h_kcal_per_mol": 3.4, "delta_g_kcal_per_mol": 0.6}
{"reaction": "NC(O)C(=O)OCS + methane, C -> CC(N)O + O=COCS", "type": "exchange of groups with methane", "delta_h_kcal_per_mol": 6.5, "delta_g_kcal_per_mol": 4.5}
{"reaction": "NC(O)C(=O)OCS + chlorine, ClCl -> NC(O)(Cl)C(=O)OCS + hydrogen chloride, Cl", "type": "chlorination of a saturated carbon", "delta_h_kcal_per_mol": -33.3, "delta_g_kcal_per_mol": -32.6}
{"reaction": "NC(O)C(=O)OCS + chlorine, ClCl -> NC(O)C(=O)OC(S)Cl + hydrogen chloride, Cl", "type": "chlorination of a saturated carbon", "delta_h_kcal_per_mol": -24.8, "delta_g_kcal_per_mol": -24.6}
{"reaction": "NC(O)C(=O)OCS + water, O -> NC(O)C(=O)O + OCS", "type": "hydrolysis of the C(=O)-O bond", "delta_h_kcal_per_mol": 1.9, "delta_g_kcal_per_mol": 0.8}
{"reaction": "NC(O)C(=O)OCS -> NC(=O)C(=O)OCS + hydrogen, [H][H]", "type": "loss of hydrogen from the alcohol", "delta_h_kcal_per_mol": 4.9, "delta_g_kcal_per_mol": -3.9}
{"reaction": "NC(O)C(=O)OCc1ccccc1 + methane, C -> CC(N)O + O=COCc1ccccc1", "type": "exchange of groups with methane", "delta_h_kcal_per_mol": 6.8, "delta_g_kcal_per_mol": 4.5}
{"reaction": "NC(O)C(=O)OCc1ccccc1 + water, O -> NC(O)C(=O)O + benzyl alcohol, OCc1ccccc1", "type": "hydrolysis of the C(=O)-O bond", "delta_h_kcal_per_mol": 3.6, "delta_g_kcal_per_mol": 1.9}
{"reaction": "NC(O)C(=O)OCc1ccccc1 + chlorine, ClCl -> NC(O)(Cl)C(=O)OCc1ccccc1 + hydrogen chloride, Cl", "type": "chlorination of a saturated carbon", "delta_h_kcal_per_mol": -33.7, "delta_g_kcal_per_mol": -32.6}
{"reaction": "NC(O)C(=O)OCc1ccccc1 + chlorine, ClCl -> NC(O)C(=O)OCc1ccc(Cl)cc1 + hydrogen chloride, Cl", "type": "chlorination of the aromatic ring", "delta_h_kcal_per_mol": -29.3, "delta_g_kcal_per_mol": -28.7}
{"reaction": "NC(O)C(=O)OCc1ccccc1 + chlorine, ClCl -> NC(O)C(=O)OC(Cl)c1ccccc1 + hydrogen chloride, Cl", "type": "chlorination of a saturated carbon", "delta_h_kcal_per_mol": -28.2, "delta_g_kcal_per_mol": -27.8}
{"reaction": "NC(O)C(=O)OCc1ccccc1 + chlorine, ClCl -> NC(O)C(=O)OCc1ccccc1Cl + hydrogen chloride, Cl", "type": "chlorination of the aromatic ring", "delta_h_kcal_per_mol": -29.8, "delta_g_kcal_per_mol": -29.0}
{"reaction": "NC(O)C(=O)OCc1ccccc1 + nitric acid, O[N+](=O)[O-] -> NC(O)C(=O)OCc1ccccc1[N+](=O)[O-] + water, O", "type": "nitration of the aromatic ring with nitric acid", "delta_h_kcal_per_mol": -26.9, "delta_g_kcal_per_mol": -25.1}
{"reaction": "NC(O)C(=O)OCc1ccccc1 -> NC(=O)C(=O)OCc1ccccc1 + hydrogen, [H][H]", "type": "loss of hydrogen from the alcohol", "delta_h_kcal_per_mol": 4.8, "delta_g_kcal_per_mol": -4.1}